Calculated geometry and vibrations (isolated molecules, Å, at the energy minimum)

C[C@H](N)C[N+](=O)[O-], C3H8N2O2

15
C[C@H](N)C[N+](=O)[O-]
H -1.021 0.843 1.946
H 1.380 0.121 -1.527
C 0.213 0.720 0.185
N 0.276 -1.522 -0.888
H 0.216 -0.413 2.045
C 1.064 -0.293 -0.574
H -1.235 2.086 -0.246
H -1.222 -0.658 1.046
C -0.492 0.080 1.378
O -0.693 -1.392 -1.627
H 0.931 1.453 0.558
H 1.908 -0.633 0.015
O 0.623 -2.572 -0.372
N -0.662 1.420 -0.747
H -1.287 0.760 -1.194

Harmonic vibrations (cm^-1): 40, 119, 202, 264, 286, 356, 380, 463, 531, 626, 780, 829, 893, 922, 952, 980, 1038, 1145, 1179, 1216, 1282, 1356, 1372, 1405, 1421, 1429, 1475, 1501, 1511, 1602, 1663, 3034, 3044, 3107, 3113, 3123, 3185, 3500, 3587
Zero-point energy: 78.5 kcal/mol
Entropy at 298.15 K (vibrations below 60 cm^-1 counted as 60): 356.9 J/(mol K)
Rotational constants (GHz): 4.262, 2.071, 1.785

C[C@H](O)CC(F)(F)F, C4H7F3O

15
C[C@H](O)CC(F)(F)F
F 0.839 -2.217 0.837
C -0.117 -1.393 1.284
H 0.621 -0.614 -1.178
C 0.091 0.016 0.807
F -0.115 -1.469 2.617
H -0.665 0.647 1.273
O -1.320 0.097 -1.178
H -1.684 -0.759 -0.944
C 0.018 0.170 -0.710
F -1.291 -1.908 0.866
H 1.072 0.320 1.173
C 0.543 1.524 -1.131
H 0.456 1.635 -2.209
H -0.039 2.313 -0.657
H 1.589 1.638 -0.848

Harmonic vibrations (cm^-1): 52, 119, 170, 237, 311, 317, 369, 379, 466, 477, 542, 563, 672, 843, 879, 917, 973, 1054, 1079, 1150, 1182, 1199, 1289, 1298, 1314, 1370, 1401, 1418, 1457, 1472, 1495, 1510, 3021, 3049, 3074, 3127, 3134, 3144, 3847
Zero-point energy: 72.0 kcal/mol
Entropy at 298.15 K (vibrations below 60 cm^-1 counted as 60): 374.6 J/(mol K)
Rotational constants (GHz): 3.593, 1.278, 1.162

C[C@H](O)CS, C3H8OS

13
C[C@H](O)CS
H 0.563 -0.680 1.538
H -1.181 1.682 0.550
H -0.009 2.381 -0.570
C 0.127 0.252 -0.367
H 0.518 1.844 1.032
H -0.655 -0.845 -1.749
S 0.130 -2.506 0.027
H -1.126 -0.794 1.027
C -0.092 -0.828 0.682
H 1.444 -2.405 -0.202
H 1.171 0.200 -0.701
C -0.151 1.626 0.201
O -0.740 0.073 -1.469

Harmonic vibrations (cm^-1): 129, 211, 231, 244, 336, 452, 470, 486, 731, 802, 865, 952, 964, 1075, 1119, 1176, 1237, 1281, 1300, 1388, 1403, 1440, 1466, 1493, 1508, 2698, 2981, 3047, 3064, 3123, 3130, 3138, 3768
Zero-point energy: 68.2 kcal/mol
Entropy at 298.15 K (vibrations below 60 cm^-1 counted as 60): 332.4 J/(mol K)
Rotational constants (GHz): 8.394, 2.199, 1.871

C[C@H](S)CBr, C3H7BrS

12
C[C@H](S)CBr
C -0.585 -0.622 -0.903
S 0.751 1.733 -0.720
H -0.951 0.903 1.412
C 0.430 0.077 -0.024
H 1.364 -0.483 -0.025
H -0.256 -0.684 -1.935
H -0.299 -0.680 1.852
H 0.709 0.765 2.002
H 1.304 1.322 -1.867
C -0.056 0.280 1.401
H -1.556 -0.139 -0.852
Br -0.855 -2.473 -0.341

Harmonic vibrations (cm^-1): 105, 183, 214, 236, 254, 333, 397, 640, 719, 854, 876, 928, 1046, 1067, 1166, 1196, 1249, 1279, 1373, 1417, 1478, 1505, 1505, 2700, 3043, 3086, 3103, 3123, 3140, 3174
Zero-point energy: 59.2 kcal/mol
Entropy at 298.15 K (vibrations below 60 cm^-1 counted as 60): 353.1 J/(mol K)
Rotational constants (GHz): 6.821, 0.947, 0.859

C[C@H](S)CC(=O)O, C4H8O2S

15
C[C@H](S)CC(=O)O
H 0.937 1.618 1.520
H -0.763 1.311 -0.347
H 0.734 -1.324 0.024
C 0.443 0.594 -1.980
C 0.112 0.680 -0.498
C -0.161 -0.702 0.069
H -0.926 -1.207 -0.530
O -0.737 -1.932 1.995
O -0.989 0.288 2.110
C -0.663 -0.688 1.484
H 0.613 1.583 -2.399
H 1.342 -0.003 -2.138
S 1.519 1.495 0.322
H -1.083 -1.837 2.891
H -0.377 0.124 -2.522

Harmonic vibrations (cm^-1): 49, 106, 167, 235, 281, 306, 325, 387, 474, 520, 638, 653, 690, 869, 882, 929, 964, 1046, 1113, 1162, 1183, 1213, 1292, 1309, 1357, 1418, 1432, 1454, 1501, 1508, 1813, 2714, 3034, 3038, 3083, 3099, 3115, 3132, 3771
Zero-point energy: 74.7 kcal/mol
Entropy at 298.15 K (vibrations below 60 cm^-1 counted as 60): 374.3 J/(mol K)
Rotational constants (GHz): 3.555, 1.354, 1.111

C[C@H](S)CC(F)(F)F, C4H7F3S

15
C[C@H](S)CC(F)(F)F
H -1.513 1.222 -0.104
H -2.367 0.088 0.951
H -0.956 -1.133 -0.704
C 1.045 0.687 -1.320
S -0.481 -2.050 1.376
C -1.388 0.465 0.667
H 0.003 -1.338 2.401
H 1.395 0.213 0.703
C -0.509 -0.677 0.180
H 1.508 -1.144 -0.412
F 2.322 0.812 -1.698
H -0.940 0.941 1.540
F 0.603 1.920 -1.038
F 0.355 0.259 -2.387
C 0.923 -0.264 -0.156

Harmonic vibrations (cm^-1): 35, 104, 159, 203, 249, 265, 309, 364, 381, 432, 544, 553, 645, 726, 842, 882, 900, 929, 1061, 1068, 1150, 1184, 1206, 1278, 1302, 1309, 1364, 1408, 1425, 1478, 1502, 1507, 2692, 3043, 3068, 3077, 3122, 3134, 3144
Zero-point energy: 68.7 kcal/mol
Entropy at 298.15 K (vibrations below 60 cm^-1 counted as 60): 389.8 J/(mol K)
Rotational constants (GHz): 3.165, 0.903, 0.822